## Proton affinities, calculated (isolated molecules, 298.15 K, ±0.4 kcal/mol)

### C=CCC(C=C)SC=C

ion formed: atom | proton affinity (kcal/mol)
- C=CCC(C=C)[SH+]C=C: S | 201.7

### C=CCSC=C

- C=CC[SH+]C=C: S | 198.8